# Computed bonds broken and formed (isolated molecules, 298.15 K, bond dissociation enthalpies in kcal/mol, ±0.5 kcal/mol)

COC(=O)c1csc(Br)n1 + N -> COC(=O)c1csc(N)n1 + Br
Broken: C-Br in COC(=O)c1csc(Br)n1 78.3, N-H in N 107.2
Formed: C-N in COC(=O)c1csc(N)n1 106.2, Br-H in Br 87.2
ΔH = 185.5 - 193.4 = -7.9 kcal/mol

O=CCCc1cccs1 + OO -> O=CCCO + Oc1cccs1
Broken: C-C in O=CCCc1cccs1 107.6, O-O in OO 50.1
Formed: C-O in O=CCCO 95.7, C-O in Oc1cccs1 110.6
ΔH = 157.7 - 206.3 = -48.6 kcal/mol